Relaxed molecules: calculated positions (Å); atoms in the order of the SMILES, hydrogens last

CC(=O)CC[C@H](Cl)c1ccco1:

atom	x (Å)	y (Å)	z (Å)
C1	2.439	-2.369	2.125
C2	1.363	-1.430	1.646
O3	0.198	-1.585	1.948
C4	1.818	-0.281	0.773
C5	0.686	0.589	0.258
C6	-0.250	-0.119	-0.712
Cl7	0.686	-0.687	-2.160
C8	-1.375	0.731	-1.145
C9	-2.716	0.521	-1.171
C10	-3.300	1.726	-1.675
C11	-2.267	2.567	-1.919
O12	-1.083	1.981	-1.598
H13	2.006	-3.139	2.754
H14	3.195	-1.815	2.682
H15	2.939	-2.824	1.270
H16	2.407	-0.687	-0.051
H17	2.513	0.319	1.366
H18	0.072	0.924	1.096
H19	1.092	1.473	-0.232
H20	-0.655	-1.019	-0.261
H21	-3.219	-0.380	-0.866
H22	-4.343	1.934	-1.835
H23	-2.205	3.570	-2.299

Bonds of each atom but hydrogen, with their lengths:
C1: C2 1.506, H13 1.084, H14 1.090, H15 1.090
C2: C1 1.506, O3 1.213, C4 1.513
O3: C2 1.213
C4: C2 1.513, C5 1.518, H16 1.091, H17 1.093
C5: C4 1.518, C6 1.523, H18 1.092, H19 1.089
C6: C5 1.523, Cl7 1.815, C8 1.475, H20 1.085
Cl7: C6 1.815
C8: C6 1.475, C9 1.358, O12 1.361
C9: C8 1.358, C10 1.431, H21 1.076
C10: C9 1.431, C11 1.354, H22 1.076
C11: C10 1.354, O12 1.360, H23 1.074
O12: C8 1.361, C11 1.360

Double bond: C2=O3
Aromatic bonds: C8:C9, C8:O12, C9:C10, C10:C11, C11:O12

C6 [C@H]: H20, Cl7, C8 anticlockwise seen from C5

Br/C=C/C=C/C=C\C1CC1:

atom	x (Å)	y (Å)	z (Å)
Br1	5.014	1.500	2.580
C2	3.359	0.616	2.658
C3	2.453	0.699	1.678
C4	1.178	0.019	1.744
C5	0.254	0.092	0.765
C6	-1.028	-0.577	0.838
C7	-1.983	-0.531	-0.107
C8	-1.882	0.188	-1.403
C9	-0.754	-0.096	-2.357
C10	-2.143	-0.568	-2.675
H11	3.217	0.044	3.561
H12	2.666	1.294	0.799
H13	0.969	-0.570	2.631
H14	0.467	0.685	-0.116
H15	-1.222	-1.143	1.743
H16	-2.916	-1.049	0.087
H17	-2.243	1.209	-1.393
H18	-0.033	-0.842	-2.056
H19	-0.352	0.726	-2.930
H20	-2.337	-1.627	-2.584
H21	-2.685	-0.070	-3.465

Bonds of each atom but hydrogen, with their lengths:
Br1: C2 1.878
C2: Br1 1.878, C3 1.337, H11 1.078
C3: C2 1.337, C4 1.447, H12 1.083
C4: C3 1.447, C5 1.348, H13 1.085
C5: C4 1.348, C6 1.448, H14 1.083
C6: C5 1.448, C7 1.344, H15 1.085
C7: C6 1.344, C8 1.486, H16 1.085
C8: C7 1.486, C9 1.504, C10 1.503, H17 1.083
C9: C8 1.504, C10 1.501, H18 1.080, H19 1.080
C10: C8 1.503, C9 1.501, H20 1.080, H21 1.080

Double bonds: C2=C3, C4=C5, C6=C7

C2=C3 E: Br1 and C4 on opposite sides
C4=C5 E: C3 and C6 on opposite sides
C6=C7 Z: C5 and C8 on the same side